## Calculated geometry (gas phase, Å, at the energy minimum)

8
CH3ClN2O
N -0.56 0.94 0.49
H -0.46 1.31 1.42
Cl -2.13 0.27 0.30
C 0.55 0.13 0.17
N 0.35 -0.83 -0.75
H 1.17 -1.29 -1.11
O 1.61 0.39 0.70
H -0.52 -0.92 -1.23

Structure: NC(=O)NCl